Computed enthalpies of homolysis (isolated molecules, 298.15 K, ±0.03 eV):

**C=Cc1cc2ccc(Cc3ccccc3)cc2o1**

bond  radicals formed                       enthalpy of homolysis (eV)
C-H   C=Cc1cc2ccc([CH]c3ccccc3)cc2o1 + [H]  3.550
C-C   [CH2]c1ccc2cc(C=C)oc2c1 + [c]1ccccc1  3.864
C-C   C=Cc1cc2cc[c]cc2o1 + [CH2]c1ccccc1    3.943
C-H   C=[C]c1cc2ccc(Cc3ccccc3)cc2o1 + [H]   4.507
C-H   C=Cc1cc2ccc(Cc3c[c]ccc3)cc2o1 + [H]   4.876
C-H   C=Cc1cc2ccc(Cc3[c]cccc3)cc2o1 + [H]   4.878
C-H   C=Cc1cc2ccc(Cc3cc[c]cc3)cc2o1 + [H]   4.894
C-H   [CH]=Cc1cc2ccc(Cc3ccccc3)cc2o1 + [H]  4.895
C-H   C=Cc1cc2c[c]c(Cc3ccccc3)cc2o1 + [H]   4.908
C-H   C=Cc1cc2[c]cc(Cc3ccccc3)cc2o1 + [H]   4.912
C-H   C=Cc1cc2ccc(Cc3ccccc3)[c]c2o1 + [H]   4.983
C-H   C=Cc1[c]c2ccc(Cc3ccccc3)cc2o1 + [H]   5.208
C-C   [CH]=C + [c]1cc2ccc(Cc3ccccc3)cc2o1   5.484

**C=Cc1cc2ccc(N(C)C)cc2o1**

bond  radicals formed                    enthalpy of homolysis (eV)
C-N   C=Cc1cc2ccc([N]C)cc2o1 + [CH3]     2.896
C-H   [CH2]N(C)c1ccc2cc(C=C)oc2c1 + [H]  3.897
C-N   C=Cc1cc2cc[c]cc2o1 + C[N]C         4.089
C-H   C=[C]c1cc2ccc(N(C)C)cc2o1 + [H]    4.476
C-H   C=Cc1cc2c[c]c(N(C)C)cc2o1 + [H]    4.835
C-H   [CH]=Cc1cc2ccc(N(C)C)cc2o1 + [H]   4.895
C-H   C=Cc1cc2[c]cc(N(C)C)cc2o1 + [H]    4.901
C-H   C=Cc1cc2ccc(N(C)C)[c]c2o1 + [H]    4.942
C-H   C=Cc1[c]c2ccc(N(C)C)cc2o1 + [H]    5.201
C-C   [CH]=C + CN(C)c1ccc2c[c]oc2c1      5.497

**C=Cc1cc2ccc(NC(C)=O)cc2o1**

bond  radicals formed                      enthalpy of homolysis (eV)
C-N   C=Cc1cc2ccc([NH])cc2o1 + C[C]=O      3.485
C-C   C=Cc1cc2ccc(N[C]=O)cc2o1 + [CH3]     3.811
N-H   C=Cc1cc2ccc([N]C(C)=O)cc2o1 + [H]    4.036
C-H   [CH2]C(=O)Nc1ccc2cc(C=C)oc2c1 + [H]  4.237
C-H   C=[C]c1cc2ccc(NC(C)=O)cc2o1 + [H]    4.521
C-N   C=Cc1cc2cc[c]cc2o1 + CC([NH])=O      4.765
C-H   [CH]=Cc1cc2ccc(NC(C)=O)cc2o1 + [H]   4.897
C-H   C=Cc1cc2c[c]c(NC(C)=O)cc2o1 + [H]    4.919
C-H   C=Cc1cc2[c]cc(NC(C)=O)cc2o1 + [H]    4.924
C-H   C=Cc1cc2ccc(NC(C)=O)[c]c2o1 + [H]    5.010
C-H   C=Cc1[c]c2ccc(NC(C)=O)cc2o1 + [H]    5.210
C-C   [CH]=C + CC(=O)Nc1ccc2c[c]oc2c1      5.495

**C=Cc1cc2ccc(OC(C)=O)cc2o1**

bond  radicals formed                      enthalpy of homolysis (eV)
C-O   C=Cc1cc2ccc([O])cc2o1 + C[C]=O       3.083
C-C   C=Cc1cc2ccc(O[C]=O)cc2o1 + [CH3]     4.063
C-H   [CH2]C(=O)Oc1ccc2cc(C=C)oc2c1 + [H]  4.273
C-O   C=Cc1cc2cc[c]cc2o1 + CC([O])=O       4.323
C-H   C=[C]c1cc2ccc(OC(C)=O)cc2o1 + [H]    4.509
C-H   [CH]=Cc1cc2ccc(OC(C)=O)cc2o1 + [H]   4.899
C-H   C=Cc1cc2[c]cc(OC(C)=O)cc2o1 + [H]    4.932
C-H   C=Cc1cc2c[c]c(OC(C)=O)cc2o1 + [H]    4.959
C-H   C=Cc1cc2ccc(OC(C)=O)[c]c2o1 + [H]    5.081
C-H   C=Cc1[c]c2ccc(OC(C)=O)cc2o1 + [H]    5.217
C-C   [CH]=C + CC(=O)Oc1ccc2c[c]oc2c1      5.495

**C=Cc1cc2ccc(S(C)(=O)=O)cc2o1**

bond  radicals formed                         enthalpy of homolysis (eV)
C-S   C=Cc1cc2ccc([S](=O)=O)cc2o1 + [CH3]     3.109
C-S   C=Cc1cc2cc[c]cc2o1 + C[S](=O)=O         3.635
C-H   [CH2]S(=O)(=O)c1ccc2cc(C=C)oc2c1 + [H]  4.513
C-H   C=[C]c1cc2ccc(S(C)(=O)=O)cc2o1 + [H]    4.516
C-H   [CH]=Cc1cc2ccc(S(C)(=O)=O)cc2o1 + [H]   4.904
C-H   C=Cc1cc2[c]cc(S(C)(=O)=O)cc2o1 + [H]    4.941
C-H   C=Cc1cc2c[c]c(S(C)(=O)=O)cc2o1 + [H]    4.981
C-H   C=Cc1cc2ccc(S(C)(=O)=O)[c]c2o1 + [H]    5.069
C-H   C=Cc1[c]c2ccc(S(C)(=O)=O)cc2o1 + [H]    5.232
C-C   [CH]=C + CS(=O)(=O)c1ccc2c[c]oc2c1      5.504

**C=Cc1cc2ccc(S)cc2o1**

bond  radicals formed               enthalpy of homolysis (eV)
S-H   C=Cc1cc2ccc([S])cc2o1 + [H]   3.390
C-S   C=Cc1cc2cc[c]cc2o1 + [SH]     3.802
C-H   C=[C]c1cc2ccc(S)cc2o1 + [H]   4.491
C-H   [CH]=Cc1cc2ccc(S)cc2o1 + [H]  4.899
C-H   C=Cc1cc2c[c]c(S)cc2o1 + [H]   4.914
C-H   C=Cc1cc2[c]cc(S)cc2o1 + [H]   4.919
C-H   C=Cc1cc2ccc(S)[c]c2o1 + [H]   4.994
C-H   C=Cc1[c]c2ccc(S)cc2o1 + [H]   5.216
C-C   [CH]=C + Sc1ccc2c[c]oc2c1     5.500